Calculated conformers (isolated molecules, atoms numbered as in the SMILES, hydrogens last, from a machine-learned potential, ±0.4 kJ/mol)

**CO[C@@H]1C[C@@H](S)OC1=O**

| conformer | shape | energy above the lowest (kJ/mol) |
| --- | --- | --- |
| 1 | C1-O2-C3-C4 -166°; C4-C5-S6-H17 175° | 0.00 |
| 2 | C1-O2-C3-C4 -177°; C4-C5-S6-H17 -171° | 0.31 |
| 3 | C1-O2-C3-C4 -178°; C4-C5-S6-H17 48° | 2.16 |
| 4 | C1-O2-C3-C4 -76°; C4-C5-S6-H17 174° | 8.46 |

**CO[C@@H]1C[C@H](S)OC1=O**

| conformer | shape | energy above the lowest (kJ/mol) |
| --- | --- | --- |
| 1 | C1-O2-C3-C4 -167°; C4-C5-S6-H17 170° | 0.00 |
| 2 | C1-O2-C3-C4 -167°; C4-C5-S6-H17 -48° | 1.10 |
| 3 | C1-O2-C3-C4 -178°; C4-C5-S6-H17 170° | 1.11 |
| 4 | C1-O2-C3-C4 -83°; C4-C5-S6-H17 -47° | 6.34 |
| 5 | C1-O2-C3-C4 64°; C4-C5-S6-H17 171° | 6.99 |

**CO[C@@H]1C[C@H](SC)OC1=O**

| conformer | shape | energy above the lowest (kJ/mol) |
| --- | --- | --- |
| 1 | C1-O2-C3-C4 -167°; C4-C5-S6-C7 173° | 0.00 |
| 2 | C1-O2-C3-C4 -176°; C4-C5-S6-C7 177° | 1.90 |
| 3 | C1-O2-C3-C4 -167°; C4-C5-S6-C7 -59° | 2.42 |
| 4 | C1-O2-C3-C4 64°; C4-C5-S6-C7 176° | 6.61 |
| 5 | C1-O2-C3-C4 -73°; C4-C5-S6-C7 175° | 7.98 |

**CO[C@@H]1C[C@@H](c2ccccc2)C(=O)O1**

| conformer | shape | energy above the lowest (kJ/mol) |
| --- | --- | --- |
| 1 | C1-O2-C3-C4 -180°; C4-C5-C6-C7 73° | 0.00 |
| 2 | C1-O2-C3-C4 -179°; C4-C5-C6-C7 -9° | 2.33 |
| 3 | C1-O2-C3-C4 -176°; C4-C5-C6-C7 -174° | 8.22 |
| 4 | C1-O2-C3-C4 -176°; C4-C5-C6-C7 107° | 8.30 |
| 5 | C1-O2-C3-C4 55°; C4-C5-C6-C7 84° | 14.59 |

**CO[C@@H]1C[C@H](c2ccccc2)OC1=O**

| conformer | shape | energy above the lowest (kJ/mol) |
| --- | --- | --- |
| 1 | C1-O2-C3-C4 -167°; C4-C5-C6-C7 100° | 0.00 |
| 2 | C1-O2-C3-C4 -176°; C4-C5-C6-C7 -114° | 3.82 |
| 3 | C1-O2-C3-C4 -172°; C4-C5-C6-C7 -51° | 5.25 |
| 4 | C1-O2-C3-C4 61°; C4-C5-C6-C7 87° | 7.04 |
| 5 | C1-O2-C3-C4 -74°; C4-C5-C6-C7 96° | 7.94 |

**CO[C@@H]1CCC(=O)O1**

| conformer | shape | energy above the lowest (kJ/mol) |
| --- | --- | --- |
| 1 | C1-O2-C3-C4 -180° | 0.00 |
| 2 | C1-O2-C3-C4 -176° | 6.47 |
| 3 | C1-O2-C3-C4 57° | 13.42 |
| 4 | C1-O2-C3-C4 -87° | 15.87 |
| 5 | C1-O2-C3-C4 59° | 17.60 |